**Calculated bond lengths and angles (gas phase, atoms numbered as in the SMILES, hydrogens last)**

**N[C@H]1CC[C@](NC(=O)C2(S(N)(=O)=O)CCCC2)(O/C=N/O)O1**

bond	length (Å)
N1-C2	1.429
C2-C3	1.522
C3-C4	1.530
C4-C5	1.541
C5-N6	1.444
N6-C7	1.351
C7=O8	1.215
C7-C9	1.549
C9-S10	1.792
S10-N11	1.641
S10=O12	1.437
S10=O13	1.431
C9-C14	1.546
C14-C15	1.530
C15-C16	1.526
C16-C17	1.527
C5-O18	1.424
O18-C19	1.341
C19=N20	1.271
N20-O21	1.416
C5-O22	1.387
O22-C2	1.455
C17-C9	1.549
N1-H23	1.013
N1-H24	1.011
C2-H25	1.086
C3-H26	1.086
C3-H27	1.085
C4-H28	1.086
C4-H29	1.084
N6-H30	1.009
N11-H31	1.010
N11-H32	1.009
C14-H33	1.088
C14-H34	1.088
C15-H35	1.088
C15-H36	1.091
C16-H37	1.091
C16-H38	1.088
C17-H39	1.091
C17-H40	1.088
C19-H41	1.083
O21-H42	0.959

angle	value (degrees)
N1-C2-C3	112.1
N1-C2-O22	114.4
C3-C2-O22	103.4
C2-C3-C4	103.6
C3-C4-C5	103.8
C4-C5-N6	113.2
C4-C5-O18	115.6
C4-C5-O22	107.8
N6-C5-O18	104.1
N6-C5-O22	106.6
O18-C5-O22	109.0
C5-N6-C7	124.6
N6-C7-O8	123.6
N6-C7-C9	114.8

**N[C@H]1CC[C@@](NC(=O)C2(S(N)(=O)=O)CCCC2)(O/C=N\O)O1**

bond	length (Å)
N1-C2	1.419
C2-C3	1.535
C3-C4	1.527
C4-C5	1.516
C5-N6	1.443
N6-C7	1.358
C7=O8	1.219
C7-C9	1.530
C9-S10	1.812
S10-N11	1.629
S10=O12	1.429
S10=O13	1.427
C9-C14	1.550
C14-C15	1.527
C15-C16	1.525
C16-C17	1.530
C5-O18	1.428
O18-C19	1.347
C19=N20	1.272
N20-O21	1.407
C5-O22	1.383
O22-C2	1.473
C17-C9	1.547
N1-H23	1.010
N1-H24	1.014
C2-H25	1.086
C3-H26	1.086
C3-H27	1.088
C4-H28	1.089
C4-H29	1.084
N6-H30	1.007
N11-H31	1.010
N11-H32	1.014
C14-H33	1.089
C14-H34	1.091
C15-H35	1.088
C15-H36	1.090
C16-H37	1.088
C16-H38	1.092
C17-H39	1.087
C17-H40	1.090
C19-H41	1.081
O21-H42	0.960

angle	value (degrees)
N1-C2-C3	111.7
N1-C2-O22	113.9
C3-C2-O22	104.9
C2-C3-C4	105.1
C3-C4-C5	101.0
C4-C5-N6	117.6
C4-C5-O18	106.0
C4-C5-O22	106.1
N6-C5-O18	111.3
N6-C5-O22	105.2
O18-C5-O22	110.4
C5-N6-C7	121.7
N6-C7-O8	123.0
N6-C7-C9	116.2